Calculated acidities (gas phase, 298.15 K, machine-learned potential, ±0.5 kcal/mol)

CC(=O)CS(=O)(=O)NCF

ion formed	atom	deprotonation enthalpy (kcal/mol)
CC(=O)CS(=O)(=O)[N-]CF	N	331.2
CC(=O)[CH-]S(=O)(=O)NCF	C	336.1
[CH2-]C(=O)CS(=O)(=O)NCF	C	342.5

C=CCCC(=O)N(C)Cc1cccs1

ion formed	atom	deprotonation enthalpy (kcal/mol)
C=CC[CH-]C(=O)N(C)Cc1cccs1	C	366.4

CCCCCCCC(=O)OC

ion formed	atom	deprotonation enthalpy (kcal/mol)
CCCCCC[CH-]C(=O)OC	C	371.6

CC#CCC(=O)Cl

ion formed	atom	deprotonation enthalpy (kcal/mol)
CC#C[CH-]C(=O)Cl	C	338.4

OCCS

ion formed	atom	deprotonation enthalpy (kcal/mol)
OCC[S-]	S	345.5